Isomers of C6H10O3S, computed (isolated molecules, 298.15 K, ±0.8 kJ/mol)

isomer: relative enthalpy (kJ/mol)
CS(=O)(=O)C/C=C\CC=O: 4.8
CS(=O)(=O)C/C=C/CC=O: 0.0